Geometry and vibrations, calculated (isolated molecules, Å, at the energy minimum)

C#CN1CCO[C@@H](O)C1, C6H9NO2

Vibrational wavenumbers, cm⁻¹: 93, 148, 168, 246, 327, 362, 424, 462, 490, 523, 532, 567, 571, 668, 729, 799, 861, 918, 943, 1032, 1048, 1095, 1132, 1160, 1188, 1192, 1242, 1282, 1306, 1341, 1368, 1391, 1411, 1424, 1450, 1490, 1503, 1512, 2194, 3002, 3017, 3038, 3115, 3125, 3127, 3129, 3472, 3773
Zero-point energy: 93.5 kcal/mol
Entropy at 298.15 K (vibrations below 60 cm^-1 counted as 60): 370.3 J/(mol K)
Rotational constants (GHz): 3.196, 1.254, 1.042

18
C#CN1CCO[C@@H](O)C1
C -0.1268 2.4920 -2.1473
C -0.1409 1.5913 -1.3452
N -0.1752 0.5869 -0.4394
C 0.5131 0.8772 0.8254
C 0.1731 -0.2159 1.8171
O 0.4816 -1.4998 1.2975
C -0.1763 -1.7589 0.0752
O -1.5660 -1.8019 0.2122
C 0.2291 -0.7226 -0.9597
H -0.1400 3.2838 -2.8526
H 1.5962 0.9191 0.6620
H 0.1734 1.8439 1.1917
H 0.7652 -0.1048 2.7219
H -0.8855 -0.1650 2.0845
H 0.1505 -2.7537 -0.2142
H -1.8934 -0.9035 0.0935
H -0.2887 -0.9040 -1.8982
H 1.3107 -0.7642 -1.1244

C#CN1CCOCC1, C6H9NO

Vibrational wavenumbers, cm⁻¹: 102, 153, 259, 261, 374, 412, 445, 478, 522, 560, 604, 664, 772, 867, 879, 938, 1031, 1053, 1100, 1146, 1170, 1183, 1207, 1236, 1299, 1328, 1349, 1366, 1400, 1410, 1432, 1489, 1494, 1499, 1506, 2189, 2995, 2996, 3010, 3012, 3110, 3111, 3119, 3121, 3474
Zero-point energy: 90.2 kcal/mol
Entropy at 298.15 K (vibrations below 60 cm^-1 counted as 60): 352.1 J/(mol K)
Rotational constants (GHz): 4.940, 1.477, 1.200

17
C#CN1CCOCC1
C 2.8381 -1.4744 -0.6057
C 1.7342 -1.0281 -0.4072
N 0.4922 -0.5458 -0.1896
C 0.2165 -0.1749 1.2003
C -1.2564 0.1470 1.3339
O -1.6359 1.1812 0.4449
C -1.3977 0.7911 -0.8949
C 0.0694 0.4988 -1.1254
H 3.7943 -1.8953 -0.7861
H 0.4826 -1.0141 1.8401
H 0.8144 0.6968 1.4924
H -1.4784 0.5012 2.3377
H -1.8481 -0.7526 1.1304
H -1.9905 -0.0990 -1.1331
H -1.7241 1.6167 -1.5228
H 0.6574 1.4121 -0.9750
H 0.2318 0.1394 -2.1398

C1CN(C2CC2)CCO1, C7H13NO

Vibrational wavenumbers, cm⁻¹: 102, 114, 186, 268, 269, 359, 424, 462, 468, 498, 599, 763, 808, 838, 870, 872, 911, 921, 996, 1019, 1048, 1057, 1075, 1084, 1100, 1138, 1150, 1169, 1202, 1218, 1222, 1236, 1245, 1302, 1310, 1342, 1365, 1397, 1407, 1418, 1433, 1460, 1488, 1494, 1498, 1506, 1514, 2940, 2944, 3001, 3003, 3059, 3080, 3081, 3112, 3114, 3149, 3154, 3239, 3251
Zero-point energy: 124.0 kcal/mol
Entropy at 298.15 K (vibrations below 60 cm^-1 counted as 60): 369.5 J/(mol K)
Rotational constants (GHz): 3.831, 1.074, 0.907

22
C1CN(C2CC2)CCO1
C -2.2324 -0.5484 -0.4730
C -1.0115 0.2243 -0.9267
N 0.0474 0.0907 0.0652
C 1.2152 0.8262 -0.3141
C 1.2488 2.2850 0.0178
C 2.1100 1.3118 0.7828
C 0.3511 -1.3192 0.2728
C -0.9050 -2.0515 0.6960
O -1.9257 -1.9168 -0.2761
H -2.6109 -0.1167 0.4608
H -3.0157 -0.5112 -1.2269
H -1.2570 1.2813 -1.0360
H -0.6888 -0.1579 -1.9084
H 1.6940 0.5206 -1.2449
H 1.7303 2.9554 -0.6770
H 0.3852 2.6801 0.5301
H 1.8020 1.0753 1.7898
H 3.1746 1.3244 0.6078
H 0.7445 -1.7819 -0.6465
H 1.1122 -1.4021 1.0496
H -1.2534 -1.6521 1.6555
H -0.7149 -3.1173 0.8013

C1COCCN1, C4H9NO

Vibrational wavenumbers, cm⁻¹: 256, 261, 414, 440, 485, 593, 810, 849, 853, 902, 926, 1039, 1050, 1064, 1165, 1171, 1182, 1220, 1281, 1330, 1349, 1358, 1387, 1399, 1421, 1478, 1486, 1488, 1500, 1503, 2969, 2974, 3040, 3042, 3096, 3096, 3101, 3102, 3499
Zero-point energy: 85.2 kcal/mol
Entropy at 298.15 K (vibrations below 60 cm^-1 counted as 60): 305.6 J/(mol K)
Rotational constants (GHz): 4.939, 4.633, 2.707

15
C1COCCN1
C 1.1768 -0.6646 -0.2941
C -0.1336 -1.4212 -0.1653
O -0.9656 -0.8291 0.8176
C -1.2453 0.5215 0.4917
C 0.0359 1.3291 0.3794
N 0.9804 0.7552 -0.5756
H 1.7947 -1.1047 -1.0771
H 1.7226 -0.7430 0.6483
H 0.0298 -2.4508 0.1486
H -0.6572 -1.4274 -1.1315
H -1.7959 0.5621 -0.4585
H -1.8882 0.9028 1.2833
H -0.1872 2.3565 0.0905
H 0.5237 1.3533 1.3559
H 0.6092 0.8603 -1.5131

C=C[C@@H]1CN(Br)CCO1, C6H10BrNO

Vibrational wavenumbers, cm⁻¹: 71, 148, 159, 178, 252, 283, 303, 383, 410, 472, 538, 587, 666, 704, 855, 908, 936, 954, 979, 1012, 1022, 1032, 1103, 1118, 1143, 1154, 1204, 1237, 1292, 1305, 1306, 1328, 1368, 1381, 1398, 1416, 1453, 1487, 1499, 1504, 1698, 2976, 2999, 3002, 3017, 3107, 3108, 3118, 3157, 3169, 3260
Zero-point energy: 98.9 kcal/mol
Entropy at 298.15 K (vibrations below 60 cm^-1 counted as 60): 394.6 J/(mol K)
Rotational constants (GHz): 2.619, 0.566, 0.486

19
C=C[C@@H]1CN(Br)CCO1
C -0.2087 -2.7046 -1.1270
C -0.6462 -2.0304 -0.0672
C -0.0688 -0.7367 0.4086
C -1.1236 0.3681 0.3633
N -0.5084 1.5928 0.8783
Br -1.8013 2.9836 0.8235
C 0.6134 1.9650 0.0144
C 1.6164 0.8264 0.0643
O 1.0398 -0.3817 -0.3926
H 0.6220 -2.3399 -1.7118
H -0.6734 -3.6343 -1.4192
H -1.4782 -2.4050 0.5177
H 0.2622 -0.8444 1.4510
H -1.4695 0.4837 -0.6709
H -1.9695 0.1065 0.9969
H 0.2907 2.1269 -1.0207
H 1.0630 2.8802 0.3962
H 2.4558 1.0415 -0.5931
H 1.9842 0.7022 1.0882

C=C[C@@H]1CN(C#N)CCO1, C7H10N2O

Vibrational wavenumbers, cm⁻¹: 69, 109, 135, 165, 236, 262, 331, 376, 385, 461, 525, 546, 596, 612, 665, 804, 869, 920, 958, 983, 1008, 1017, 1026, 1097, 1120, 1126, 1176, 1196, 1210, 1250, 1298, 1311, 1328, 1356, 1384, 1390, 1416, 1427, 1455, 1489, 1498, 1503, 1699, 2277, 2974, 3012, 3016, 3021, 3118, 3119, 3124, 3157, 3169, 3260
Zero-point energy: 104.4 kcal/mol
Entropy at 298.15 K (vibrations below 60 cm^-1 counted as 60): 396.1 J/(mol K)
Rotational constants (GHz): 2.843, 0.856, 0.692

20
C=C[C@@H]1CN(C#N)CCO1
C -0.2497 2.9790 -0.8594
C 0.3327 2.2402 0.0807
C -0.0688 0.8432 0.4261
C 1.0906 -0.1189 0.2081
N 0.6358 -1.4760 0.5293
C 1.6029 -2.4001 0.6224
N 2.4333 -3.2041 0.7425
C -0.5451 -1.8738 -0.2441
C -1.6255 -0.8406 -0.0103
O -1.1755 0.4540 -0.3646
H -1.0789 2.5942 -1.4333
H 0.0929 3.9826 -1.0622
H 1.1616 2.6363 0.6559
H -0.3534 0.7930 1.4866
H 1.4190 -0.0522 -0.8347
H 1.9237 0.1311 0.8621
H -0.3058 -1.9275 -1.3111
H -0.8706 -2.8539 0.0982
H -1.9283 -0.8554 1.0419
H -2.4907 -1.0509 -0.6343